Conformers (calculated, gas phase, atoms numbered as in the SMILES, hydrogens last, from a machine-learned potential, ±0.1 kcal/mol):

CC[C@H]1[C@H](C)[C@H]1C(=O)CC[C@H]1C[C@@H]([Si](C)(C)C)CC[C@@H]2CC[C@H]21

conformer,shape,energy above the lowest (kcal/mol)
1,C1-C2-C3-C4 -150°; C4-C6-C7-O8 21°; C6-C7-C9-C10 151°; C7-C9-C10-C11 -84°; C9-C10-C11-C12 58°,0.00
2,C1-C2-C3-C4 -149°; C4-C6-C7-O8 18°; C6-C7-C9-C10 180°; C7-C9-C10-C11 172°; C9-C10-C11-C12 157°,0.78
3,C1-C2-C3-C4 84°; C4-C6-C7-O8 20°; C6-C7-C9-C10 174°; C7-C9-C10-C11 -73°; C9-C10-C11-C12 155°,1.24
4,C1-C2-C3-C4 82°; C4-C6-C7-O8 13°; C6-C7-C9-C10 -76°; C7-C9-C10-C11 175°; C9-C10-C11-C12 157°,1.83
5,C1-C2-C3-C4 83°; C4-C6-C7-O8 21°; C6-C7-C9-C10 81°; C7-C9-C10-C11 173°; C9-C10-C11-C12 157°,2.39

CC[C@H]1[C@H](C)[C@@H]1C(=O)CC[C@@H]1C[C@@H]([Si](C)(C)C)CC[C@H]2CC[C@@H]21

conformer,shape,energy above the lowest (kcal/mol)
1,C1-C2-C3-C4 85°; C4-C6-C7-O8 -51°; C6-C7-C9-C10 -65°; C7-C9-C10-C11 -61°; C9-C10-C11-C12 -70°,0.00
2,C1-C2-C3-C4 -153°; C4-C6-C7-O8 -54°; C6-C7-C9-C10 179°; C7-C9-C10-C11 166°; C9-C10-C11-C12 -74°,0.30
3,C1-C2-C3-C4 -152°; C4-C6-C7-O8 -46°; C6-C7-C9-C10 -64°; C7-C9-C10-C11 -53°; C9-C10-C11-C12 -50°,0.38
4,C1-C2-C3-C4 -151°; C4-C6-C7-O8 -51°; C6-C7-C9-C10 -173°; C7-C9-C10-C11 -176°; C9-C10-C11-C12 -55°,0.92
5,C1-C2-C3-C4 -152°; C4-C6-C7-O8 -50°; C6-C7-C9-C10 -108°; C7-C9-C10-C11 70°; C9-C10-C11-C12 -147°,2.03

CC[C@H]1[C@H](C)[C@@H]1C(=O)CC[C@@H]1C[C@@H]([Si](C)(C)C)CC[C@@H]2CC[C@@H]21

conformer,shape,energy above the lowest (kcal/mol)
1,C1-C2-C3-C4 83°; C4-C6-C7-O8 -58°; C6-C7-C9-C10 -151°; C7-C9-C10-C11 61°; C9-C10-C11-C12 -178°,0.00
2,C1-C2-C3-C4 -151°; C4-C6-C7-O8 -52°; C6-C7-C9-C10 -64°; C7-C9-C10-C11 -66°; C9-C10-C11-C12 -75°,0.49
3,C1-C2-C3-C4 -153°; C4-C6-C7-O8 -49°; C6-C7-C9-C10 177°; C7-C9-C10-C11 169°; C9-C10-C11-C12 -179°,1.85
4,C1-C2-C3-C4 -150°; C4-C6-C7-O8 -43°; C6-C7-C9-C10 75°; C7-C9-C10-C11 172°; C9-C10-C11-C12 -179°,2.04
5,C1-C2-C3-C4 -30°; C4-C6-C7-O8 -48°; C6-C7-C9-C10 179°; C7-C9-C10-C11 171°; C9-C10-C11-C12 -178°,3.27